Calculated positions (Å), a molecule relaxed and distorted. Atoms in the order of the SMILES, hydrogens last

COC(=O)/C(=C/OC(C)=O)C1CC1:

0.386 eV higher:
C1: at (3.154, -2.775, 0.115)
O2: at (2.258, -1.660, 0.129)
C3: at (0.977, -1.979, -0.126)
O4: at (0.618, -3.111, -0.344)
C5: at (0.057, -0.812, -0.111)
C6: at (0.595, 0.393, 0.121)
O7: at (-0.199, 1.512, 0.145)
C8: at (0.413, 2.703, 0.437)
C9: at (-0.593, 3.809, 0.404)
O10: at (1.582, 2.806, 0.672)
C11: at (-1.368, -1.133, -0.353)
C12: at (-2.294, -0.227, -1.129)
C13: at (-2.495, -0.411, 0.344)
H14: at (3.156, -3.247, -0.863)
H15: at (4.130, -2.362, 0.345)
H16: at (2.860, -3.505, 0.863)
H17: at (1.643, 0.561, 0.300)
H18: at (-1.447, 3.552, 1.025)
H19: at (-0.951, 3.934, -0.617)
H20: at (-0.132, 4.727, 0.747)
H21: at (-1.521, -2.189, -0.506)
H22: at (-1.901, 0.720, -1.462)
H23: at (-2.901, -0.649, -1.723)
H24: at (-3.325, -1.014, 0.679)
H25: at (-2.235, 0.415, 0.986)

Relaxed:
C1: at (3.154, -2.775, 0.115)
O2: at (2.258, -1.660, 0.129)
C3: at (0.977, -1.979, -0.126)
O4: at (0.618, -3.111, -0.344)
C5: at (0.057, -0.812, -0.111)
C6: at (0.595, 0.393, 0.121)
O7: at (-0.199, 1.512, 0.145)
C8: at (0.413, 2.703, 0.437)
C9: at (-0.593, 3.809, 0.404)
O10: at (1.582, 2.806, 0.672)
C11: at (-1.368, -1.133, -0.353)
C12: at (-2.294, -0.227, -1.129)
C13: at (-2.495, -0.411, 0.344)
H14: at (3.156, -3.247, -0.863)
H15: at (4.130, -2.362, 0.345)
H16: at (2.860, -3.505, 0.863)
H17: at (1.643, 0.561, 0.300)
H18: at (-1.447, 3.552, 1.025)
H19: at (-0.951, 3.934, -0.617)
H20: at (-0.132, 4.727, 0.747)
H21: at (-1.521, -2.189, -0.506)
H22: at (-1.901, 0.720, -1.462)
H23: at (-2.984, -0.707, -1.804)
H24: at (-3.325, -1.014, 0.679)
H25: at (-2.235, 0.415, 0.986)